Computed positions (Å), relaxed molecules. Atoms in no particular order

atom x y z
C1 -0.783 1.434 -1.545
H2 1.957 1.831 -1.462
C3 1.645 0.786 -1.408
H4 2.360 0.210 -2.001
H5 -2.978 0.359 3.283
C6 1.297 -1.586 1.678
H7 2.147 -1.751 -0.293
H8 -3.311 0.224 -3.453
C9 0.219 -0.873 2.435
H10 0.988 0.911 0.638
H11 -1.005 1.098 4.851
C12 0.340 -0.094 3.551
S13 -1.422 -0.924 1.908
C14 0.007 -0.300 -2.998
H15 -2.868 1.908 -1.691
H16 1.288 0.078 4.039
C17 1.698 0.325 0.050
C18 -2.064 1.285 -2.061
H19 2.244 -1.383 2.181
H20 2.690 0.532 0.460
H21 -0.598 2.171 -0.774
H22 1.135 -2.665 1.727
C23 -2.315 0.339 -3.050
H24 0.434 -1.380 -0.282
H25 0.814 -0.924 -3.363
C26 -1.274 -0.453 -3.519
C27 1.382 -1.155 0.212
C28 0.271 0.643 -2.007
C29 -0.897 0.460 3.989
H30 -1.459 -1.192 -4.287
C31 -1.940 0.091 3.191

Bonds of each atom but hydrogen, with their lengths:
C1: C18 1.389, H21 1.083, C28 1.396
C3: H2 1.092, H4 1.093, C17 1.530, C28 1.506
C6: C9 1.498, H19 1.091, H22 1.092, C27 1.530
C9: C6 1.498, C12 1.366, S13 1.724
C12: C9 1.366, H16 1.080, C29 1.424
S13: C9 1.724, C31 1.716
C14: H25 1.083, C26 1.391, C28 1.393
C17: C3 1.530, H10 1.092, H20 1.093, C27 1.522
C18: C1 1.389, H15 1.082, C23 1.391
C23: H8 1.081, C18 1.391, C26 1.390
C26: C14 1.391, C23 1.390, H30 1.082
C27: C6 1.530, H7 1.093, C17 1.522, H24 1.092
C28: C1 1.396, C3 1.506, C14 1.393
C29: H11 1.078, C12 1.424, C31 1.364
C31: H5 1.076, S13 1.716, C29 1.364

Aromatic bonds: C1:C18, C1:C28, C9:C12, C9:S13, C12:C29, S13:C31, C14:C26, C14:C28, C18:C23, C23:C26, C29:C31

SMILES: c1ccc(CCCCc2cccs2)cc1

Atoms in the order of the SMILES: C23, C18, C1, C28, C3, C17, C27, C6, C9, C12, C29, C31, S13, C14, C26

atom x y z
H1 -1.556 2.485 2.320
H2 0.972 -2.586 -2.470
C3 -0.700 0.877 -1.346
H4 -0.717 1.299 -2.352
H5 0.718 -0.694 3.194
C6 2.284 0.254 -1.479
H7 -3.002 1.631 2.919
H8 3.054 -0.517 -1.434
H9 0.318 -1.342 -3.536
Si10 0.582 -0.477 -1.228
H11 -1.698 0.498 -1.119
Si12 0.347 -0.109 1.886
C13 0.521 -1.282 0.467
H14 -1.451 1.563 3.809
O15 -2.341 -0.318 1.464
H16 -0.347 -1.946 0.515
H17 2.511 0.999 -0.715
H18 -0.747 -2.194 -2.417
H19 1.414 -1.899 0.596
C20 0.251 -1.769 -2.533
C21 -1.919 1.587 2.824
H22 1.141 1.131 1.720
H23 -0.486 1.695 -0.655
C24 -1.510 0.377 2.023
H25 2.360 0.742 -2.452

Bonds of each atom but hydrogen, with their lengths:
C3: H4 1.091, Si10 1.868, H11 1.091, H23 1.092
C6: H8 1.091, Si10 1.869, H17 1.091, H25 1.091
Si10: C3 1.868, C6 1.869, C13 1.877, C20 1.866
Si12: H5 1.480, C13 1.849, H22 1.482, C24 1.924
C13: Si10 1.877, Si12 1.849, H16 1.094, H19 1.093
O15: C24 1.219
C20: H2 1.091, H9 1.092, Si10 1.866, H18 1.091
C21: H1 1.092, H7 1.088, H14 1.091, C24 1.508
C24: Si12 1.924, O15 1.219, C21 1.508

Double bond: O15=C24

SMILES: CC(=O)[SiH2]C[Si](C)(C)C

Atoms in the order of the SMILES: C21, C24, O15, Si12, C13, Si10, C3, C20, C6

atom x y z
H1 -2.360 -0.399 1.432
H2 -0.681 -4.043 0.115
C3 -1.238 -1.907 0.625
H4 0.536 -0.788 -0.385
C5 -0.935 -3.039 0.348
O6 1.048 2.517 -0.466
N7 -1.532 -0.626 0.909
H8 2.884 1.464 -1.700
C9 -0.769 0.468 0.522
N10 0.351 0.184 -0.195
B11 1.259 1.204 -0.692
O12 -1.130 1.592 0.832
H13 0.236 2.631 0.053
O14 2.328 0.744 -1.397

Bonds of each atom but hydrogen, with their lengths:
C3: C5 1.204, N7 1.345
C5: H2 1.062, C3 1.204
O6: B11 1.349, H13 0.970
N7: H1 1.005, C3 1.345, C9 1.389
C9: N7 1.389, N10 1.360, O12 1.221
N10: H4 1.008, C9 1.360, B11 1.453
B11: O6 1.349, N10 1.453, O14 1.361
O12: C9 1.221
O14: H8 0.959, B11 1.361

Double bond: C9=O12
Triple bond: C3#C5

SMILES: C#CNC(=O)NB(O)O

Atoms in the order of the SMILES: C5, C3, N7, C9, O12, N10, B11, O6, O14

atom x y z
H1 -2.873 -3.066 1.242
H2 3.123 -0.814 -2.013
C3 -0.912 0.877 0.555
C4 -1.883 -2.631 1.335
H5 -1.231 -3.019 0.557
C6 -2.006 -1.130 1.288
H7 -0.231 -1.027 0.211
C8 1.210 1.433 -0.841
H9 1.526 3.495 -1.137
C10 1.884 2.494 -1.330
O11 1.320 -0.976 -0.734
O12 -2.928 -0.529 1.803
H13 -0.214 2.719 0.054
O14 2.859 0.107 -1.904
H15 -1.477 -2.915 2.305
H16 -1.734 1.354 1.069
C17 -0.002 1.663 -0.054
C18 1.762 0.081 -1.130
N19 -0.975 -0.495 0.636
H20 2.783 2.377 -1.911

Bonds of each atom but hydrogen, with their lengths:
C3: H16 1.080, C17 1.348, N19 1.376
C4: H1 1.085, H5 1.087, C6 1.507, H15 1.089
C6: C4 1.507, O12 1.215, N19 1.375
C8: C10 1.349, C17 1.463, C18 1.489
C10: C8 1.349, H9 1.080, H20 1.077
O11: C18 1.212
O12: C6 1.215
O14: H2 0.964, C18 1.343
C17: C3 1.348, C8 1.463, H13 1.082
C18: C8 1.489, O11 1.212, O14 1.343
N19: C3 1.376, C6 1.375, H7 1.009

Double bonds: C3=C17, C6=O12, C8=C10, O11=C18

C17=C3 Z: C8 and N19 on the same side

SMILES: C=C(/C=C\NC(C)=O)C(=O)O

Atoms in the order of the SMILES: C10, C8, C17, C3, N19, C6, C4, O12, C18, O11, O14

atom x y z
N1 0.459 3.441 0.092
C2 -0.917 0.966 0.197
H3 -0.614 3.685 -1.684
C4 1.790 -2.819 -1.190
H5 -0.351 -2.925 -1.246
H6 -1.746 -0.632 -0.956
C7 0.513 -2.541 -0.718
C8 -0.828 3.439 -0.649
C9 -1.061 -1.444 0.909
O10 -3.019 -0.166 0.602
C11 -1.530 2.082 -0.596
C12 0.326 -1.778 0.436
H13 1.916 -3.414 -2.083
H14 3.591 -1.199 1.175
O15 1.463 3.141 -0.535
H16 -1.471 4.184 -0.190
H17 1.322 -0.714 2.009
H18 3.898 -2.551 -0.877
H19 -0.853 1.289 1.241
C20 2.904 -2.335 -0.512
H21 -1.044 -1.136 1.956
C22 2.732 -1.576 0.640
O23 -2.570 1.984 -1.209
O24 0.415 3.701 1.284
H25 -3.471 0.442 0.008
C26 1.451 -1.302 1.109
C27 -1.708 -0.330 0.096
H28 -1.711 -2.316 0.838
H29 0.113 0.825 -0.145

Bonds of each atom but hydrogen, with their lengths:
N1: C8 1.485, O15 1.221, O24 1.221
C2: C11 1.500, H19 1.095, C27 1.522, H29 1.094
C4: C7 1.390, H13 1.080, C20 1.391
C7: C4 1.390, H5 1.083, C12 1.396
C8: N1 1.485, H3 1.085, C11 1.529, H16 1.086
C9: C12 1.503, H21 1.091, C27 1.523, H28 1.090
O10: H25 0.963, C27 1.415
C11: C2 1.500, C8 1.529, O23 1.211
C12: C7 1.396, C9 1.503, C26 1.395
O15: N1 1.221
C20: C4 1.391, H18 1.081, C22 1.390
C22: H14 1.080, C20 1.390, C26 1.391
O23: C11 1.211
O24: N1 1.221
C26: C12 1.395, H17 1.083, C22 1.391
C27: C2 1.522, H6 1.095, C9 1.523, O10 1.415

Double bonds: N1=O24, C11=O23
Aromatic bonds: C4:C7, C4:C20, C7:C12, C12:C26, C20:C22, C22:C26

C27 [C@H]: H6, O10, C9 anticlockwise seen from C2

SMILES: O=C(C[C@H](O)Cc1ccccc1)C[N+](=O)[O-]

Atoms in the order of the SMILES: O23, C11, C2, C27, O10, C9, C12, C7, C4, C20, C22, C26, C8, N1, O24, O15

atom x y z
H1 -0.261 -2.181 -0.137
H2 -0.790 3.337 -1.224
H3 3.029 1.254 -1.152
H4 -1.766 1.928 -0.722
H5 1.011 -1.524 0.890
C6 0.344 0.338 -0.904
N7 -1.679 -0.770 2.267
H8 1.268 -1.454 -1.627
H9 -1.697 0.102 1.770
H10 -2.242 -0.933 3.079
C11 1.409 -0.377 -1.678
C12 -0.038 -1.408 0.602
H13 1.391 -0.063 -2.717
S14 3.052 -0.069 -0.963
O15 0.162 1.577 -1.399
C16 -0.862 -1.751 1.831
H17 -0.472 2.523 0.333
N18 -0.312 -0.075 0.098
O19 -0.764 -2.844 2.355
C20 -0.781 2.389 -0.701

Bonds of each atom but hydrogen, with their lengths:
C6: C11 1.498, O15 1.347, N18 1.267
N7: H9 1.004, H10 1.001, C16 1.349
C11: C6 1.498, H8 1.087, H13 1.086, S14 1.818
C12: H1 1.092, H5 1.094, C16 1.519, N18 1.451
S14: H3 1.337, C11 1.818
O15: C6 1.347, C20 1.427
C16: N7 1.349, C12 1.519, O19 1.216
N18: C6 1.267, C12 1.451
O19: C16 1.216
C20: H2 1.083, H4 1.088, O15 1.427, H17 1.087

Double bonds: C6=N18, C16=O19

C6=N18 E: O15 and C12 on opposite sides

SMILES: CO/C(CS)=N/CC(N)=O

Atoms in the order of the SMILES: C20, O15, C6, C11, S14, N18, C12, C16, N7, O19

atom x y z
C1 -0.625 -0.127 -0.624
H2 2.028 0.351 2.742
H3 4.703 -1.444 1.410
H4 1.898 -0.861 -0.903
H5 -0.333 -0.320 -1.651
C6 -3.377 2.082 -1.825
H7 -2.466 2.605 -2.098
S8 -3.039 0.352 -1.704
H9 -2.290 0.442 0.597
C10 0.366 -0.307 0.413
H11 4.106 -1.440 -0.341
C12 2.679 -0.894 1.119
C13 3.898 -1.280 0.708
H14 0.059 -0.130 1.436
H15 -4.127 2.184 -2.606
C16 -1.890 0.248 -0.390
H17 -3.772 2.433 -0.876
C18 1.628 -0.687 0.133
O19 -4.247 -0.292 -1.279
H20 3.246 -0.850 3.182
C21 2.366 -0.671 2.568
H22 1.572 -1.339 2.903
O23 -2.386 -0.053 -2.915

Bonds of each atom but hydrogen, with their lengths:
C1: H5 1.085, C10 1.446, C16 1.340
C6: H7 1.085, S8 1.767, H15 1.088, H17 1.086
S8: C6 1.767, C16 1.749, O19 1.433, O23 1.434
C10: C1 1.446, H14 1.083, C18 1.347
C12: C13 1.343, C18 1.456, C21 1.499
C13: H3 1.081, H11 1.081, C12 1.343
C16: C1 1.340, S8 1.749, H9 1.082
C18: H4 1.085, C10 1.347, C12 1.456
O19: S8 1.433
C21: H2 1.090, C12 1.499, H20 1.088, H22 1.090
O23: S8 1.434

Double bonds: C1=C16, S8=O19, S8=O23, C10=C18, C12=C13

C18=C10 E: C12 and C1 on opposite sides
C1=C16 E: C10 and S8 on opposite sides

SMILES: C=C(C)/C=C/C=C/S(C)(=O)=O

Atoms in the order of the SMILES: C13, C12, C21, C18, C10, C1, C16, S8, C6, O19, O23

atom x y z
C1 -0.087 -1.093 0.350
C2 -1.543 0.670 -0.686
C3 -0.216 0.110 -0.341
C4 0.927 0.810 -0.723
H5 -3.316 1.742 0.146
H6 -1.578 1.248 -1.604
Cl7 -2.300 0.724 2.016
H8 3.088 0.862 -0.689
C9 2.191 0.332 -0.405
H10 -0.973 -1.641 0.631
F11 3.503 -1.331 0.600
C12 2.286 -0.860 0.290
C13 1.172 -1.586 0.669
O14 -2.698 -0.173 -0.492
C15 -2.581 0.966 0.307
H16 1.297 -2.517 1.202
H17 0.831 1.737 -1.273

Bonds of each atom but hydrogen, with their lengths:
C1: C3 1.393, H10 1.079, C13 1.389
C2: C3 1.481, H6 1.085, O14 1.443, C15 1.467
C3: C1 1.393, C2 1.481, C4 1.394
C4: C3 1.394, C9 1.388, H17 1.082
Cl7: C15 1.749
C9: C4 1.388, H8 1.080, C12 1.383
F11: C12 1.341
C12: C9 1.383, F11 1.341, C13 1.383
C13: C1 1.389, C12 1.383, H16 1.080
O14: C2 1.443, C15 1.396
C15: C2 1.467, H5 1.081, Cl7 1.749, O14 1.396

Aromatic bonds: C1:C3, C1:C13, C3:C4, C4:C9, C9:C12, C12:C13

SMILES: Fc1ccc([C@H]2O[C@H]2Cl)cc1

Atoms in the order of the SMILES: F11, C12, C9, C4, C3, C2, O14, C15, Cl7, C1, C13